## Enthalpies of homolysis of CSC1CCC(CO)CC1, computed (isolated molecules, 298.15 K, ±0.5 kcal/mol)

bond	radicals formed	enthalpy of homolysis (kcal/mol)
O-H	CSC1CCC(C[O])CC1 + [H]	104.4
C-H	CSC1C[CH]C(CO)CC1 + [H]	99.3
C-H	CSC1[CH]CC(CO)CC1 + [H]	98.4
C-H	CSC1CC[C](CO)CC1 + [H]	97.7
C-H	CSC1CCC([CH]O)CC1 + [H]	95.3
C-O	[CH2]C1CCC(SC)CC1 + [OH]	94.4
C-H	[CH2]SC1CCC(CO)CC1 + [H]	93.5
C-H	CS[C]1CCC(CO)CC1 + [H]	92.8
C-C	CSC1CC[CH]CC1 + [CH2]O	86.0
C-S	[CH3] + OCC1CCC([S])CC1	73.6
C-S	C[S] + OCC1CC[CH]CC1	72.8